Heats of reaction, calculated (isolated molecules, 298.15 K, from a machine-learned potential, ±4 kJ/mol)

| reaction | reaction enthalpy (kJ/mol) | Gibbs energy of reaction (kJ/mol) |
| --- | --- | --- |
| COC=CCCc1ccccc1 + nitric acid (O[N+](=O)[O-]) ⇌ COC=CCCc1ccccc1[N+](=O)[O-] + water (O) | -119.4 | -112.4 |